Effects of one substituent (computed, isolated molecules, 298.15 K, ±0.5 kcal/mol)

Bond dissociation enthalpy:

| substituent | molecule | product | bond dissociation enthalpy (kcal/mol) |
| --- | --- | --- | --- |
| ethynyl | C#CCC(N)COC(C)=O | C#CC[CH]N + [CH2]OC(C)=O | 83.5 |
| methylthio | CSCC(N)COC(C)=O | CSC[CH]N + [CH2]OC(C)=O | 81.4 |
| cyclopropyl | CC(=O)OCC(N)CC1CC1 | [CH2]OC(C)=O + N[CH]CC1CC1 | 82.9 |
| cyano | CC(=O)OCC(N)CC#N | [CH2]OC(C)=O + N#CC[CH]N | 82.9 |
| H | CC(=O)OCC(C)N | [CH2]OC(C)=O + C[CH]N | 83.5 |
| benzyl | CC(=O)OCC(N)CCc1ccccc1 | [CH2]OC(C)=O + N[CH]CCc1ccccc1 | 83.5 |
| phenyl | CC(=O)OCC(N)Cc1ccccc1 | [CH2]OC(C)=O + N[CH]Cc1ccccc1 | 83.2 |
| amino | CC(=O)OCC(N)CN | [CH2]OC(C)=O + N[CH]CN | 82.5 |
| acetyl | CC(=O)CC(N)COC(C)=O | CC(=O)C[CH]N + [CH2]OC(C)=O | 83.3 |
| hydroxymethyl | CC(=O)OCC(N)CCO | [CH2]OC(C)=O + N[CH]CCO | 84.2 |
| methyl | CCC(N)COC(C)=O | CC[CH]N + [CH2]OC(C)=O | 83.4 |
| carboxy | CC(=O)OCC(N)CC(=O)O | [CH2]OC(C)=O + N[CH]CC(=O)O | 83.0 |

| substituent | molecule | product | bond dissociation enthalpy (kcal/mol) |
| --- | --- | --- | --- |
| H | CC(C)OC(=O)CC(F)(F)F | C[CH]C + [O]C(=O)CC(F)(F)F | 93.0 |
| phenyl | CC(Cc1ccccc1)OC(=O)CC(F)(F)F | C[CH]Cc1ccccc1 + [O]C(=O)CC(F)(F)F | 93.9 |
| bromo | CC(CBr)OC(=O)CC(F)(F)F | C[CH]CBr + [O]C(=O)CC(F)(F)F | 88.4 |
| chloromethyl | CC(CCCl)OC(=O)CC(F)(F)F | C[CH]CCCl + [O]C(=O)CC(F)(F)F | 93.7 |
| dimethylphosphino | CC(CP(C)C)OC(=O)CC(F)(F)F | C[CH]CP(C)C + [O]C(=O)CC(F)(F)F | 91.7 |
| allyl | C=CCCC(C)OC(=O)CC(F)(F)F | C=CCC[CH]C + [O]C(=O)CC(F)(F)F | 94.2 |
| acetoxy | CC(=O)OCC(C)OC(=O)CC(F)(F)F | C[CH]COC(C)=O + [O]C(=O)CC(F)(F)F | 94.0 |
| phenoxy | CC(COc1ccccc1)OC(=O)CC(F)(F)F | C[CH]COc1ccccc1 + [O]C(=O)CC(F)(F)F | 93.7 |
| cyclopropyl | CC(CC1CC1)OC(=O)CC(F)(F)F | C[CH]CC1CC1 + [O]C(=O)CC(F)(F)F | 93.8 |

Deprotonation enthalpy:

| substituent | molecule | product | deprotonation enthalpy (kcal/mol) |
| --- | --- | --- | --- |
| hydroxymethyl | O=C(CBr)CCO | O=C([CH-]CO)CBr | 348.5 |
| ethyl | CCCC(=O)CBr | CC[CH-]C(=O)CBr | 356.3 |
| isopropyl | CC(C)CC(=O)CBr | CC(C)[CH-]C(=O)CBr | 355.5 |
| tert-butyl | CC(C)(C)CC(=O)CBr | CC(C)(C)[CH-]C(=O)CBr | 353.4 |
| benzyl | O=C(CBr)CCc1ccccc1 | O=C([CH-]Cc1ccccc1)CBr | 351.3 |
| nitrosooxy | O=NOCC(=O)CBr | O=NO[CH-]C(=O)CBr | 345.9 |
| chloro | O=C(CCl)CBr | O=C([CH-]Cl)CBr | 347.2 |
| ethynyl | C#CCC(=O)CBr | C#C[CH-]C(=O)CBr | 341.0 |
| aminomethyl | NCCC(=O)CBr | NC[CH-]C(=O)CBr | 352.5 |
| acetoxy | CC(=O)OCC(=O)CBr | CC(=O)O[CH-]C(=O)CBr | 347.9 |
| carboxy | O=C(O)CC(=O)CBr | O=C(O)[CH-]C(=O)CBr | 324.1 |
| bromo | O=C(CBr)CBr | O=C([CH-]Br)CBr | 348.8 |